# Proton affinities (computed, gas phase, 298.15 K, ±0.02 eV)

## C=CCc1ccncn1

{"ion_formed": "C=CCc1ccnc[nH+]1", "atom": "N", "proton_affinity_ev": 9.554}
{"ion_formed": "C=CCc1cc[nH+]cn1", "atom": "N", "proton_affinity_ev": 9.440}

## C[SiH2]SC

{"ion_formed": "C[SiH2][SH+]C", "atom": "S", "proton_affinity_ev": 8.594}

## N#CC1CNCSC1

{"ion_formed": "N#CC1C[NH2+]CSC1", "atom": "N", "proton_affinity_ev": 9.166}
{"ion_formed": "N#CC1CNC[SH+]C1", "atom": "S", "proton_affinity_ev": 8.592}
{"ion_formed": "[NH+]#CC1CNCSC1", "atom": "N", "proton_affinity_ev": 8.325}

## CCN(C)C(=O)CCl

{"ion_formed": "CCN(C)C(=[OH+])CCl", "atom": "O", "proton_affinity_ev": 9.385}